Isomers, computed (gas phase, 298.15 K, ±1 kJ/mol):

C14H17NO3S

isomer: enthalpy above the lowest of these (kJ/mol)
O=C(Cc1cc(/C=N/O)cs1)[C@H]1CC[C@@H]2C[C@@H]2OC1: 0.0
O=C(Cc1cc(/C=N\O)cs1)[C@H]1CC[C@H]2C[C@H]2OC1: 14.3
O=C(Cc1cc(/C=N/O)cs1)[C@H]1CC[C@H]2C[C@@H]2OC1: 63.0

C5H6O3

O=C(O)/C=C/[C@H]1CO1: 0.0
O=C(O)/C=C\[C@H]1CO1: 3.7